## Bonds broken and formed (calculated, gas phase, 298.15 K, bond dissociation enthalpies in kJ/mol, ±3 kJ/mol)

C=C(C=CS(C)(=O)=O)c1ccccc1 + O (water) → C=C(O)C=CS(C)(=O)=O + c1ccccc1 (benzene)
Broken: C-C in C=C(C=CS(C)(=O)=O)c1ccccc1 448.8, O-H in O (water) 496.4
Formed: C-O in C=C(O)C=CS(C)(=O)=O 431.5, C-H in c1ccccc1 (benzene) 471.0
ΔH = 945.2 - 902.5 = 42.7 kJ/mol